# Conformers (calculated, gas phase, atoms numbered as in the SMILES, hydrogens last, ±0.4 kJ/mol)

## CSc1csc([N+](=O)[O-])n1

conformer: shape | energy above the lowest (kJ/mol)
1: C1-S2-C3-C4 176°; S5-C6-N7-O8 -179° | 0.0
2: C1-S2-C3-C4 162°; S5-C6-N7-O8 -179° | 0.2

## CSc1nc(C(C)=O)cs1

1: C1-S2-C3-N4 0°; N4-C5-C6-C7 0° | 0.0
2: C1-S2-C3-N4 0°; N4-C5-C6-C7 180° | 12.6

## CSc1nc(C(F)(F)F)cs1

1: C1-S2-C3-N4 0°; N4-C5-C6-F7 180° | 0.0
2: C1-S2-C3-N4 0°; N4-C5-C6-F7 -1° | 8.1

## CSc1nc(C(N)=O)cs1

1: C1-S2-C3-N4 -1°; N4-C5-C6-N7 1°; C5-C6-N7-H14 -179° | 0.0
2: C1-S2-C3-N4 4°; N4-C5-C6-N7 156°; C5-C6-N7-H14 -27° | 25.8

## CSc1nc(C2CC2)cs1

1: C1-S2-C3-N4 -1°; N4-C5-C6-C7 35° | 0.0
2: C1-S2-C3-N4 -3°; N4-C5-C6-C7 162° | 7.4
3: C1-S2-C3-N4 0°; N4-C5-C6-C7 145° | 8.7

## CSc1nc(C=O)cs1

1: C1-S2-C3-N4 1°; N4-C5-C6-O7 180° | 0.0
2: C1-S2-C3-N4 180°; N4-C5-C6-O7 0° | 15.7